# Calculated electron affinities of radicals (isolated molecules, 298.15 K, machine-learned potential, ±0.5 kcal/mol)

| radical | anion | electron affinity (kcal/mol) |
| --- | --- | --- |
| [C]#Cc1nc(OC(C)=O)co1 | [C-]#Cc1nc(OC(C)=O)co1 | 85.4 |
| C#Cc1nc(OC([CH2])=O)co1 | C#Cc1nc(OC([CH2-])=O)co1 | 54.7 |
| [C]#Cc1nc(OC)co1 | [C-]#Cc1nc(OC)co1 | 79.0 |
| [C]#Cc1nc(SC)co1 | [C-]#Cc1nc(SC)co1 | 83.5 |
| [C]#Cc1nc([N+](=O)[O-])co1 | [C-]#Cc1nc([N+](=O)[O-])co1 | 98.5 |
| C=Cc1coc(C([O])=O)n1 | C=Cc1coc(C(=O)[O-])n1 | 91.2 |
| C=Cc1coc(C([NH])=O)n1 | C=Cc1coc(C([NH-])=O)n1 | 75.5 |